## Calculated isomers of C7H9BrN2 (gas phase, 298.15 K, ±0.5 kcal/mol)

| isomer | relative enthalpy (kcal/mol) |
| --- | --- |
| Nc1cccc(NCBr)c1 | 0.0 |
| N[C@@H](Br)Cc1ccncc1 | 2.2 |
| NCc1cc(N)cc(Br)c1 | 2.8 |
| CC(C)c1ccnc(Br)n1 | 4.2 |
| CC(C)c1cnc(Br)nc1 | 7.8 |
| CN(C)c1cccc(Br)n1 | 10.7 |
| CN(C)c1ccnc(Br)c1 | 14.6 |
| CN(C)c1ccc(Br)nc1 | 18.7 |
| CN(C)c1cncc(Br)c1 | 19.7 |
| CN(C)c1ccncc1Br | 20.1 |
| CN(C)c1cccnc1Br | 20.4 |
| CC(C)c1ccc(Br)nn1 | 27.7 |